Tautomeric equilibria, computed (isolated molecules, 298.15 K, ±2 kJ/mol):

tautomer A: tautomer B | ΔH (A to B) (kJ/mol) | ΔG (A to B) (kJ/mol)
C#Cc1cccc(S)c1: C#CC1=CC=CC(=S)C1 | 99 | 99
Nc1ccc2ccc(O)cc2n1: N=C1C=CC2C=CC(=O)CC2=N1 | 178 | 174
Nc1ccc2ccc(O)cc2n1: N=c1ccc2c([nH]1)CC(=O)C=C2 | 100 | 97
Nc1ccc2ccc(O)cc2n1: Nc1ccc2c(n1)=CC(=O)CC=2 | 109 | 105
CCCC(C)(C)C(N)=O: CCCC(C)(C)C(=N)O | 45 | 48